Reaction energies, computed (isolated molecules, 298.15 K, ±2 to 5 kJ/mol):

reaction,heat of reaction (kJ/mol)
O=C(OC(Cl)Br)c1cccc(Cc2ccccc2)c1 + hydrogen chloride (Cl) ⇌ O=C(OCBr)c1cccc(Cc2ccccc2)c1 + chlorine (ClCl),104.8
O=C(OCBr)c1cccc(Cc2ccccc2)c1[N+](=O)[O-] + water (O) ⇌ O=C(OCBr)c1cccc(Cc2ccccc2)c1 + nitric acid (O[N+](=O)[O-]),97.1
NCOC(=O)c1cccc(Cc2ccccc2)c1 + hydrogen bromide (Br) ⇌ O=C(OCBr)c1cccc(Cc2ccccc2)c1 + ammonia (N),9.9
O=C(OCBr)c1cccc(Cc2cccc([N+](=O)[O-])c2)c1 + water (O) ⇌ O=C(OCBr)c1cccc(Cc2ccccc2)c1 + nitric acid (O[N+](=O)[O-]),120.8
O=C(OCBr)c1ccc(Cl)c(Cc2ccccc2)c1 + hydrogen chloride (Cl) ⇌ O=C(OCBr)c1cccc(Cc2ccccc2)c1 + chlorine (ClCl),118.6
O=C(OCCl)c1cccc(Cc2ccccc2)c1 + hydrogen bromide (Br) ⇌ O=C(OCBr)c1cccc(Cc2ccccc2)c1 + hydrogen chloride (Cl),-6.3
O=C(OCBr)c1cccc(C(Cl)c2ccccc2)c1 + hydrogen chloride (Cl) ⇌ O=C(OCBr)c1cccc(Cc2ccccc2)c1 + chlorine (ClCl),115.6
O=C(OCBr)c1cccc(Cc2cccc(Cl)c2)c1 + hydrogen chloride (Cl) ⇌ O=C(OCBr)c1cccc(Cc2ccccc2)c1 + chlorine (ClCl),123.4
ethane (CC) + CN(C)C=C=O ⇌ CC(=C=O)N(C)C + methane (C),-21.2
CC(=C=O)N(C)CCl + hydrogen chloride (Cl) ⇌ CC(=C=O)N(C)C + chlorine (ClCl),141.1
CN(C)C(=C=O)CCl + hydrogen chloride (Cl) ⇌ CC(=C=O)N(C)C + chlorine (ClCl),118.5
OOC1CCCC(O)C1Cl + hydrogen chloride (Cl) ⇌ OOC1CCCC(O)C1 + chlorine (ClCl),128.8
OC1CCCC(O)C1 + dimethyl sulfoxide (CS(C)=O) ⇌ OOC1CCCC(O)C1 + dimethyl sulfide (CSC),189.9
OOC1C=CCCC1 + water (O) ⇌ OOC1CCCC(O)C1,-48.5
O=C1CCCC(O)C1 + water (O) ⇌ OOC1CCCC(O)C1,251.7
OC1CCCC(O)C1 + water (O) ⇌ OOC1CCCC(O)C1 + hydrogen ([H][H]),317.6
OOC1CC(O)CC(Cl)C1 + hydrogen chloride (Cl) ⇌ OOC1CCCC(O)C1 + chlorine (ClCl),130.8
OOC1CC=CCC1 + water (O) ⇌ OOC1CCCC(O)C1,-45.7
O=C1CCCC(OO)C1 + hydrogen ([H][H]) ⇌ OOC1CCCC(O)C1,-64.0
O=C1CCC(C(=O)CCl)CC1O + hydrogen chloride (Cl) ⇌ CC(=O)C1CCC(=O)C(O)C1 + chlorine (ClCl),100.6
CC(=O)C1CCC(O)(C#N)C(O)C1 ⇌ CC(=O)C1CCC(=O)C(O)C1 + hydrogen cyanide (C#N),50.1
CC(=O)C1CC(O)C(=O)CC1Cl + hydrogen chloride (Cl) ⇌ CC(=O)C1CCC(=O)C(O)C1 + chlorine (ClCl),124.1
CN=C1CCC(C(C)=O)CC1O + water (O) ⇌ CC(=O)C1CCC(=O)C(O)C1 + methylamine (CN),-2.8
CC(=O)C1C=CC(=O)CC1 + water (O) ⇌ CC(=O)C1CCC(=O)C(O)C1,-43.8
CN=C(C)C1CCC(=O)C(O)C1 + water (O) ⇌ CC(=O)C1CCC(=O)C(O)C1 + methylamine (CN),-0.1
CC(O)C1CCC(=O)C(O)C1 ⇌ CC(=O)C1CCC(=O)C(O)C1 + hydrogen ([H][H]),55.1
CC(=O)C1CCC(=O)C(=O)C1 + hydrogen ([H][H]) ⇌ CC(=O)C1CCC(=O)C(O)C1,-109.0
CC(O)(O)C1CCC(C(=O)O)CC1 ⇌ CC(=O)C1CCC(C(=O)O)CC1 + water (O),21.4
CNC(=O)C1CCC(C(C)=O)CC1 + water (O) ⇌ CC(=O)C1CCC(C(=O)O)CC1 + methylamine (CN),27.3
CC(O)C1CCC(C(=O)O)CC1 ⇌ CC(=O)C1CCC(C(=O)O)CC1 + hydrogen ([H][H]),56.3
COC(=O)C1CCC(C(C)=O)CC1 + water (O) ⇌ CC(=O)C1CCC(C(=O)O)CC1 + methanol (CO),20.7
COC(C)(O)C1CCC(C(=O)O)CC1 ⇌ CC(=O)C1CCC(C(=O)O)CC1 + methanol (CO),32.5
CN=C(C)C1CCC(C(=O)O)CC1 + water (O) ⇌ CC(=O)C1CCC(C(=O)O)CC1 + methylamine (CN),2.1
acetylcyclohexane (CC(=O)C1CCCCC1) + carbon dioxide (O=C=O) ⇌ CC(=O)C1CCC(C(=O)O)CC1,21.4
CC(O)(C#N)C1CCC(C(=O)O)CC1 ⇌ CC(=O)C1CCC(C(=O)O)CC1 + hydrogen cyanide (C#N),45.1
O=Cc1ncc(Cl)cc1C(F)(F)F + hydrogen chloride (Cl) ⇌ O=Cc1ncccc1C(F)(F)F + chlorine (ClCl),114.7
OCc1ncccc1C(F)(F)F ⇌ O=Cc1ncccc1C(F)(F)F + hydrogen ([H][H]),92.4
N#CC(O)c1ncccc1C(F)(F)F ⇌ O=Cc1ncccc1C(F)(F)F + hydrogen cyanide (C#N),62.9
ON=Cc1ncccc1C(F)(F)F + water (O) ⇌ O=Cc1ncccc1C(F)(F)F + hydroxylamine (NO),61.7
O=C(O)c1ncccc1C(F)(F)F + water (O) ⇌ O=Cc1ncccc1C(F)(F)F + hydrogen peroxide (OO),363.3
CN=Cc1ncccc1C(F)(F)F + water (O) ⇌ O=Cc1ncccc1C(F)(F)F + methylamine (CN),26.4
OC(O)c1ncccc1C(F)(F)F ⇌ O=Cc1ncccc1C(F)(F)F + water (O),36.5
O=Cc1nccc([N+](=O)[O-])c1C(F)(F)F + water (O) ⇌ O=Cc1ncccc1C(F)(F)F + nitric acid (O[N+](=O)[O-]),72.6